# Conformers, computed (isolated molecules, atoms numbered as in the SMILES, hydrogens last, ±0.1 kcal/mol)

## CC(=O)OC[C@H](C(C)=O)C(=O)O

conformer: shape | relative energy (kcal/mol)
- 1: C1-C2-O4-C5 177°; C2-O4-C5-C6 79°; O4-C5-C6-C7 -172°; C5-C6-C7-C8 151°; C5-C6-C10-O11 23° | 0.00
- 2: C1-C2-O4-C5 175°; C2-O4-C5-C6 -90°; O4-C5-C6-C7 52°; C5-C6-C7-C8 92°; C5-C6-C10-O11 -1° | 0.38
- 3: C1-C2-O4-C5 179°; C2-O4-C5-C6 -91°; O4-C5-C6-C7 -165°; C5-C6-C7-C8 -177°; C5-C6-C10-O11 -105° | 0.53
- 4: C1-C2-O4-C5 175°; C2-O4-C5-C6 -79°; O4-C5-C6-C7 -47°; C5-C6-C7-C8 -54°; C5-C6-C10-O11 126° | 1.05
- 5: C1-C2-O4-C5 -178°; C2-O4-C5-C6 175°; O4-C5-C6-C7 -66°; C5-C6-C7-C8 152°; C5-C6-C10-O11 138° | 1.06

## CCO[C@H]1CC[C@H]2[C@H]([N+](=O)[O-])C[C@@](NO)(SC)C[C@]2(S)C1

- 1: C1-C2-O3-C4 -179°; C2-O3-C4-C5 162°; C7-C8-N9-O10 -57°; C12-C13-N14-O15 175°; C13-N14-O15-H37 -44°; O3 on C4 axial; C8 on C7 equatorial; C18 on C19 equatorial; S20 on C19 axial; C6 on C7 equatorial; N9 on C8 equatorial; N14 on C13 equatorial; S16 on C13 axial; S20 on C19 axial; C21 on C19 equatorial | 0.00
- 2: C1-C2-O3-C4 -178°; C2-O3-C4-C5 82°; C7-C8-N9-O10 122°; C12-C13-N14-O15 175°; C13-N14-O15-H37 -44°; O3 on C4 axial; C8 on C7 equatorial; C18 on C19 equatorial; S20 on C19 axial; C6 on C7 equatorial; N9 on C8 equatorial; N14 on C13 equatorial; S16 on C13 axial; S20 on C19 axial; C21 on C19 equatorial | 0.52
- 3: C1-C2-O3-C4 -178°; C2-O3-C4-C5 164°; C7-C8-N9-O10 -74°; C12-C13-N14-O15 58°; C13-N14-O15-H37 -106°; hydrogen bond O15-H···O10 2.00 Å | 1.19
- 4: C1-C2-O3-C4 177°; C2-O3-C4-C5 76°; C7-C8-N9-O10 122°; C12-C13-N14-O15 57°; C13-N14-O15-H37 116°; O3 on C4 axial; C8 on C7 equatorial; C18 on C19 equatorial; S20 on C19 axial; C6 on C7 equatorial; N9 on C8 equatorial; N14 on C13 equatorial; S16 on C13 axial; S20 on C19 axial; C21 on C19 equatorial | 3.98
- 5: C1-C2-O3-C4 70°; C2-O3-C4-C5 133°; C7-C8-N9-O10 -28°; C12-C13-N14-O15 45°; C13-N14-O15-H37 95° | 5.24

## CCO[C@H]1CC[C@H]2[C@@H]([N+](=O)[O-])C[C@@](NO)(SC)C[C@]2(S)C1

- 1: C1-C2-O3-C4 -87°; C2-O3-C4-C5 158°; C7-C8-N9-O10 -55°; C12-C13-N14-O15 -68°; C13-N14-O15-H37 129°; O3 on C4 axial; C8 on C7 equatorial; C18 on C19 equatorial; S20 on C19 axial; C6 on C7 equatorial; N9 on C8 axial; N14 on C13 equatorial; S16 on C13 axial; S20 on C19 axial; C21 on C19 equatorial | 0.00
- 2: C1-C2-O3-C4 -173°; C2-O3-C4-C5 167°; C7-C8-N9-O10 92°; C12-C13-N14-O15 179°; C13-N14-O15-H37 -48° | 0.04
- 3: C1-C2-O3-C4 -174°; C2-O3-C4-C5 168°; C7-C8-N9-O10 -84°; C12-C13-N14-O15 175°; C13-N14-O15-H37 132° | 0.37
- 4: C1-C2-O3-C4 -85°; C2-O3-C4-C5 160°; C7-C8-N9-O10 -92°; C12-C13-N14-O15 -69°; C13-N14-O15-H37 130° | 0.82
- 5: C1-C2-O3-C4 -174°; C2-O3-C4-C5 166°; C7-C8-N9-O10 97°; C12-C13-N14-O15 175°; C13-N14-O15-H37 130° | 1.63

## CCO[C@H]1CC[C@H]2[C@@H]([N+](=O)[O-])C[C@@](NO)(SC)C[C@@]2(S)C1

- 1: C1-C2-O3-C4 -177°; C2-O3-C4-C5 159°; C7-C8-N9-O10 -63°; C12-C13-N14-O15 62°; C13-N14-O15-H37 -132° | 0.00
- 2: C1-C2-O3-C4 69°; C2-O3-C4-C5 135°; C7-C8-N9-O10 -62°; C12-C13-N14-O15 175°; C13-N14-O15-H37 -43° | 0.27
- 3: C1-C2-O3-C4 171°; C2-O3-C4-C5 71°; C7-C8-N9-O10 -94°; C12-C13-N14-O15 66°; C13-N14-O15-H37 42° | 0.55
- 4: C1-C2-O3-C4 175°; C2-O3-C4-C5 -65°; C7-C8-N9-O10 84°; C12-C13-N14-O15 64°; C13-N14-O15-H37 42° | 1.82
- 5: C1-C2-O3-C4 -178°; C2-O3-C4-C5 161°; C7-C8-N9-O10 -95°; C12-C13-N14-O15 64°; C13-N14-O15-H37 -132° | 2.16

## CCO[C@H]1CC[C@@H]2[C@H]([N+](=O)[O-])C[C@](NO)(SC)C[C@@]2(S)C1

- 1: C1-C2-O3-C4 174°; C2-O3-C4-C5 76°; C7-C8-N9-O10 -177°; C12-C13-N14-O15 67°; C13-N14-O15-H37 -127°; O3 on C4 equatorial; C8 on C7 equatorial; C18 on C19 equatorial; S20 on C19 axial; C6 on C7 equatorial; N9 on C8 axial; N14 on C13 equatorial; S16 on C13 axial; S20 on C19 axial; C21 on C19 equatorial | 0.00
- 2: C1-C2-O3-C4 -83°; C2-O3-C4-C5 153°; C7-C8-N9-O10 -119°; C12-C13-N14-O15 68°; C13-N14-O15-H37 -129°; O3 on C4 equatorial; C8 on C7 equatorial; C18 on C19 equatorial; S20 on C19 axial; C6 on C7 equatorial; N9 on C8 axial; N14 on C13 equatorial; S16 on C13 axial; S20 on C19 axial; C21 on C19 equatorial | 0.53
- 3: C1-C2-O3-C4 71°; C2-O3-C4-C5 125°; C7-C8-N9-O10 -83°; C12-C13-N14-O15 -62°; C13-N14-O15-H37 -45° | 0.72
- 4: C1-C2-O3-C4 -173°; C2-O3-C4-C5 162°; C7-C8-N9-O10 -76°; C12-C13-N14-O15 57°; C13-N14-O15-H37 131° | 2.14
- 5: C1-C2-O3-C4 -64°; C2-O3-C4-C5 171°; C7-C8-N9-O10 -77°; C12-C13-N14-O15 70°; C13-N14-O15-H37 -132° | 2.92

## C#CC/C=C/S[C@H](C=C)c1ccc([N+](=O)[O-])cc1

- 1: C2-C3-C4-C5 -116°; C4-C5-S6-C7 -105°; C5-S6-C7-C8 -175°; S6-C7-C8-C9 -131°; S6-C7-C10-C11 -116° | 0.00
- 2: C2-C3-C4-C5 2°; C4-C5-S6-C7 173°; C5-S6-C7-C8 -63°; S6-C7-C8-C9 113°; S6-C7-C10-C11 63° | 0.68
- 3: C2-C3-C4-C5 117°; C4-C5-S6-C7 104°; C5-S6-C7-C8 74°; S6-C7-C8-C9 120°; S6-C7-C10-C11 -67° | 0.78
- 4: C2-C3-C4-C5 -3°; C4-C5-S6-C7 -146°; C5-S6-C7-C8 -69°; S6-C7-C8-C9 -8°; S6-C7-C10-C11 -100° | 0.92